Bond lengths and angles of Nc1ccc(C[C@H](Br)[C@H]2CO2)cc1 (calculated, isolated molecules, atoms numbered as in the SMILES, hydrogens last)

bond	length (Å)
N1-C2	1.397
C2:C3	1.395
C3:C4	1.388
C4:C5	1.394
C5-C6	1.503
C6-C7	1.527
C7-Br8	1.957
C7-C9	1.498
C9-C10	1.457
C10-O11	1.436
C5:C12	1.395
C12:C13	1.388
C13:C2	1.396
O11-C9	1.432
N1-H14	1.006
N1-H15	1.006
C3-H16	1.083
C4-H17	1.082
C6-H18	1.093
C6-H19	1.090
C7-H20	1.087
C9-H21	1.084
C10-H22	1.083
C10-H23	1.082
C12-H24	1.083
C13-H25	1.083

angle	value (degrees)
N1-C2-C3	120.7
N1-C2-C13	120.6
C3-C2-C13	118.6
C2-C3-C4	120.5
C3-C4-C5	121.3
C4-C5-C6	121.5
C4-C5-C12	117.9
C6-C5-C12	120.7
C5-C6-C7	114.9
C6-C7-Br8	111.5
C6-C7-C9	113.5
Br8-C7-C9	107.2
C7-C9-C10	120.7
C7-C9-O11	113.7